Bonds broken and formed (calculated, isolated molecules, 298.15 K, bond dissociation enthalpies in kJ/mol, ±2 kJ/mol)

CC(C)(C)c1ccccn1 + F -> CC(C)(C)c1ncccc1F + [H][H]
Broken: C-H in CC(C)(C)c1ccccn1 467, F-H in F 570
Formed: C-F in CC(C)(C)c1ncccc1F 514, H-H in [H][H] 435
ΔH = 1037 - 949 = 88 kJ/mol

CC(C)(C)c1cccnc1 + C -> CC + CC(C)c1cccnc1
Broken: C-C in CC(C)(C)c1cccnc1 318, C-H in C 438
Formed: C-C in CC 377, C-H in CC(C)c1cccnc1 365
ΔH = 756 - 742 = 14 kJ/mol